**Geometry and vibrations, computed (gas phase, Å, at the energy minimum)**

C=C[C@H](S/C=C/[C@H]1CO1)[Si](C)(C)C, C10H18OSSi

Harmonic vibrations (cm^-1): 21, 30, 32, 58, 79, 109, 124, 133, 140, 156, 159, 170, 184, 202, 208, 238, 257, 294, 314, 323, 414, 436, 578, 602, 647, 677, 681, 703, 714, 761, 783, 803, 809, 822, 850, 866, 868, 883, 908, 925, 959, 967, 978, 1018, 1068, 1101, 1120, 1134, 1163, 1176, 1242, 1248, 1280, 1290, 1290, 1297, 1310, 1320, 1426, 1453, 1456, 1459, 1459, 1468, 1468, 1477, 1522, 1663, 1673, 3028, 3028, 3029, 3029, 3108, 3110, 3110, 3112, 3116, 3119, 3120, 3129, 3140, 3149, 3165, 3166, 3210, 3236
Zero-point energy: 667 kJ/mol
Entropy at 298.15 K (vibrations below 60 cm^-1 counted as 60): 575.0 J/(mol K)
Rotational constants (GHz): 1.226, 0.274, 0.249

31
C=C[C@H](S/C=C/[C@H]1CO1)[Si](C)(C)C C10H18OSSi
H 3.48 -1.27 3.79
H -2.60 -1.71 -1.36
H -3.36 2.46 -2.07
H 5.22 -2.50 2.49
H 2.12 -0.41 0.54
C 4.32 -2.17 1.99
H -2.00 3.12 -1.16
H -4.31 0.92 0.46
H -0.15 1.30 0.36
H -3.75 -0.67 -2.19
H 4.02 -2.73 1.11
H 2.09 1.36 -2.58
Si -2.21 0.68 -0.82
C 3.29 -1.44 2.74
H 1.18 -1.98 3.02
H -3.20 -0.18 1.29
C -2.33 2.28 -1.76
S -0.22 -1.07 0.66
C 1.87 -1.48 2.34
C 1.46 1.40 -1.70
H -2.95 1.57 1.37
C -0.39 0.47 -0.30
H 0.41 -0.35 -2.18
C 1.43 -0.93 1.20
C -3.26 0.75 0.72
H 1.62 2.21 -1.01
H -1.71 2.25 -2.66
O 4.18 -0.76 1.87
C -2.71 -0.76 -1.89
C 0.53 0.47 -1.48
H -2.11 -0.81 -2.80

C=C[C@H](S/C=C\[C@H]1CO1)[Si](C)(C)C, C10H18OSSi

Harmonic vibrations (cm^-1): 19, 26, 47, 53, 74, 82, 130, 138, 140, 156, 160, 169, 185, 202, 222, 259, 270, 297, 319, 334, 406, 519, 588, 600, 648, 680, 681, 703, 714, 730, 753, 765, 789, 821, 842, 866, 867, 872, 885, 925, 958, 959, 962, 1020, 1092, 1116, 1126, 1136, 1158, 1176, 1237, 1247, 1280, 1290, 1291, 1298, 1320, 1338, 1430, 1453, 1456, 1459, 1459, 1468, 1468, 1477, 1526, 1661, 1672, 3028, 3029, 3029, 3031, 3107, 3109, 3110, 3111, 3115, 3119, 3120, 3140, 3142, 3150, 3161, 3179, 3203, 3236
Zero-point energy: 667 kJ/mol
Entropy at 298.15 K (vibrations below 60 cm^-1 counted as 60): 575.3 J/(mol K)
Rotational constants (GHz): 1.094, 0.280, 0.248

31
C=C[C@H](S/C=C\[C@H]1CO1)[Si](C)(C)C C10H18OSSi
C 2.13 -2.32 -0.28
H -1.37 -1.93 -2.21
H 3.05 -1.75 -0.17
H -2.90 2.19 4.59
H 2.39 -3.30 -0.67
H 2.46 0.80 0.13
C -2.71 1.04 2.72
C 1.69 -1.18 -3.09
H 2.80 2.82 -1.19
C -3.21 1.29 4.07
H -2.65 0.01 2.38
H -3.48 0.45 4.70
C 0.50 0.25 -0.70
C -1.82 2.00 2.05
S -0.30 0.03 0.91
H -2.02 3.05 2.24
H -0.23 0.71 -1.38
H -0.19 2.44 0.79
C 1.71 1.13 -0.58
H 1.00 -0.66 -3.76
Si 0.92 -1.46 -1.42
H -0.44 -3.42 -2.02
C -0.80 1.67 1.25
H 1.15 2.59 -1.99
C 1.90 2.24 -1.29
H 1.95 -2.13 -3.56
C -0.65 -2.45 -1.58
H -1.12 -2.61 -0.60
O -4.05 1.50 2.94
H 2.59 -0.57 -3.02
H 1.70 -2.45 0.72